# Deprotonation enthalpies, computed (isolated molecules, 298.15 K, ±0.5 kcal/mol)

## C#CCC[SiH2]Br

| ion formed | atom | deprotonation enthalpy (kcal/mol) |
| --- | --- | --- |
| [C-]#CCC[SiH2]Br | C | 374.5 |

## OB(O)CNc1cncs1

| ion formed | atom | deprotonation enthalpy (kcal/mol) |
| --- | --- | --- |
| [O-]B(O)CNc1cncs1 | O | 338.7 |
| OB(O)C[N-]c1cncs1 | N | 359.6 |

## COc1cccc(C=CCN)c1

| ion formed | atom | deprotonation enthalpy (kcal/mol) |
| --- | --- | --- |
| COc1cccc(C=CC[NH-])c1 | N | 387.4 |

## C#Cc1cccc(NC(C)=O)c1

| ion formed | atom | deprotonation enthalpy (kcal/mol) |
| --- | --- | --- |
| C#Cc1cccc([N-]C(C)=O)c1 | N | 344.8 |
| C#Cc1cccc(NC([CH2-])=O)c1 | C | 364.2 |
| [C-]#Cc1cccc(NC(C)=O)c1 | C | 368.1 |